Geometry and vibrations of C=C[C@H](CCO)C[C@@H](C=C)S(C)(=O)=O, C10H18O3S (calculated, gas phase, Å, at the energy minimum):

Frequencies (harmonic, cm-1): 37, 43, 67, 82, 90, 103, 137, 155, 179, 193, 223, 230, 290, 301, 310, 337, 352, 370, 427, 450, 489, 508, 532, 534, 570, 621, 689, 707, 789, 814, 896, 905, 946, 949, 951, 969, 978, 982, 990, 1023, 1030, 1039, 1091, 1110, 1126, 1142, 1155, 1173, 1210, 1230, 1256, 1290, 1294, 1322, 1328, 1340, 1351, 1355, 1366, 1392, 1398, 1408, 1435, 1456, 1458, 1462, 1467, 1480, 1493, 1517, 1687, 1690, 2999, 3015, 3026, 3046, 3067, 3077, 3085, 3092, 3093, 3124, 3142, 3157, 3169, 3176, 3188, 3235, 3247, 3772
Zero-point energy: 714.6 kJ/mol
Entropy at 298.15 K (vibrations below 60 cm^-1 counted as 60): 535.5 J/(mol K)
Rotational constants (GHz): 0.722, 0.475, 0.386

32
C=C[C@H](CCO)C[C@@H](C=C)S(C)(=O)=O
H 2.16 1.64 1.34
H -1.53 -1.51 1.90
C 1.30 1.78 -2.62
C 1.22 2.05 0.95
C -0.03 -2.49 -1.04
H 2.71 1.09 -1.24
O -1.03 2.69 1.67
C 0.74 1.21 -0.24
H 0.99 -4.27 -0.58
O -2.83 -1.43 -1.36
H 1.43 3.06 0.60
C 0.63 -0.28 0.12
H 1.44 -2.81 0.45
H -3.24 -1.72 1.43
C -2.21 -1.86 1.12
H -0.61 -2.96 -1.83
H 0.04 1.15 2.53
H -2.02 -2.90 0.87
C 0.85 -3.22 -0.35
S -2.03 -0.86 -0.32
H -0.24 1.58 -0.54
O -2.26 0.51 0.07
C 0.20 2.13 2.08
C -0.30 -1.04 -0.82
H -1.52 2.04 1.16
H 2.00 1.87 -3.43
H 0.30 -0.40 1.16
H 0.27 2.07 -2.82
H -0.32 -0.54 -1.80
H 0.59 2.78 2.86
C 1.67 1.36 -1.41
H 1.62 -0.73 0.06